Reaction thermochemistry, computed (isolated molecules, 298.15 K, ±0.7 kcal/mol)

{"reaction": "NCc1nc(N)cc(S)n1 + methane (C) → methylamine (CN) + Cc1nc(N)cc(S)n1", "heat_of_reaction_kcal_per_mol": 4.3, "gibbs_energy_of_reaction_kcal_per_mol": 2.0}
{"reaction": "CSc1ccnc(C=O)n1 + chlorine (ClCl) → CSc1nc(C=O)ncc1Cl + hydrogen chloride (Cl)", "heat_of_reaction_kcal_per_mol": -27.7, "gibbs_energy_of_reaction_kcal_per_mol": -27.0}
{"reaction": "COCC(N)CS + methane (C) → CC(N)CS + dimethyl ether (COC)", "heat_of_reaction_kcal_per_mol": 5.5, "gibbs_energy_of_reaction_kcal_per_mol": 4.0}
{"reaction": "CC(=O)Nc1csc(C(C)C)n1 + nitric acid (O[N+](=O)[O-]) → CC(=O)Nc1nc(C(C)C)sc1[N+](=O)[O-] + water (O)", "heat_of_reaction_kcal_per_mol": -24.1, "gibbs_energy_of_reaction_kcal_per_mol": -21.8}
{"reaction": "CC(C)c1cc(C=O)oc1C(C)C + chlorine (ClCl) → CC(C)c1oc(C=O)c(Cl)c1C(C)C + hydrogen chloride (Cl)", "heat_of_reaction_kcal_per_mol": -26.0, "gibbs_energy_of_reaction_kcal_per_mol": -25.3}